Calculated geometry and vibrations (isolated molecules, Å, at the energy minimum)

CC(C)=Cc1ccc(N)cc1, C10H13N

24
CC(C)=Cc1ccc(N)cc1
H -3.5433 1.9382 1.5784
H 0.3895 -0.2939 1.7308
C 0.9745 0.4375 -1.5095
N 3.9613 -1.6104 -0.7757
C -0.9779 1.1620 -0.1639
C 0.8645 -0.2956 0.7599
C 0.2825 0.4143 -0.2941
C -2.2779 -0.5180 1.1913
H -3.0863 2.6493 0.0262
C 2.7260 -0.9719 -0.6280
C 2.0620 -0.9794 0.5989
H 2.6788 -0.2112 -2.6359
H -1.0028 2.1144 -0.6851
H -4.1521 1.2365 0.0916
H 0.5615 0.9961 -2.3398
H 4.1771 -1.8701 -1.7238
H -2.2441 -0.3913 2.2761
H -3.2626 -0.9237 0.9529
H 2.4952 -1.5111 1.4366
H -1.5251 -1.2489 0.9092
C 2.1690 -0.2448 -1.6815
H 4.0996 -2.3853 -0.1488
C -3.2786 1.7113 0.5433
C -2.0908 0.7960 0.4910

Vibrational wavenumbers, cm⁻¹: 52, 80, 108, 176, 209, 224, 271, 315, 322, 360, 399, 419, 430, 472, 526, 589, 638, 652, 731, 797, 829, 831, 842, 865, 882, 958, 972, 975, 1013, 1033, 1080, 1092, 1102, 1144, 1199, 1210, 1257, 1305, 1323, 1355, 1378, 1417, 1422, 1463, 1482, 1492, 1500, 1505, 1557, 1624, 1656, 1673, 1713, 3020, 3024, 3077, 3080, 3122, 3132, 3137, 3166, 3170, 3183, 3197, 3564, 3666
Zero-point energy: 5.608 eV
Entropy at 298.15 K (vibrations below 60 cm^-1 counted as 60): 427.8 J/(mol K)
Rotational constants (GHz): 3.277, 0.535, 0.479

CC(=O)c1ccc(C2CC2)s1, C9H10OS

21
CC(=O)c1ccc(C2CC2)s1
C -0.6286 -2.0415 1.2009
C 1.1627 0.7709 -0.8461
H -1.4125 -2.5329 3.2226
C -2.0765 -2.4580 1.1041
C 1.9780 2.8119 -2.1192
H -2.7139 -1.8416 0.4883
C -0.8454 0.3276 0.2341
H 1.1209 2.8126 -2.7920
O 3.2941 0.8463 -1.8057
C -0.0826 1.2505 -0.5160
C -0.1701 -0.8482 0.4674
H 2.8593 3.1611 -2.6471
C 2.2384 1.4182 -1.6048
H 0.0951 -2.8408 1.2700
H -0.4325 2.2311 -0.8022
C -1.5556 -1.8746 2.3798
S 1.3944 -0.8195 -0.2327
H 1.7523 3.4850 -1.2926
H -1.8473 0.5208 0.5882
H -2.2891 -3.5155 1.0746
H -1.8409 -0.8635 2.6285

Vibrational wavenumbers, cm⁻¹: 27, 71, 102, 115, 118, 199, 202, 289, 362, 380, 448, 506, 580, 605, 614, 642, 715, 763, 799, 812, 828, 899, 904, 917, 940, 1044, 1046, 1055, 1078, 1078, 1091, 1128, 1140, 1207, 1230, 1260, 1312, 1371, 1396, 1416, 1475, 1478, 1486, 1502, 1518, 1576, 1724, 3049, 3121, 3146, 3150, 3166, 3180, 3203, 3220, 3235, 3248
Zero-point energy: 4.536 eV
Entropy at 298.15 K (vibrations below 60 cm^-1 counted as 60): 433.6 J/(mol K)
Rotational constants (GHz): 2.979, 0.510, 0.452

C#CC1(C)OCCO1, C6H8O2

16
C#CC1(C)OCCO1
O 0.7207 0.8159 0.6786
C 0.9371 -1.0056 -2.2259
C 0.4137 -0.3495 -1.3611
H -1.0177 -1.2170 2.2109
H 1.0352 -0.0020 2.5161
C 0.8808 -0.3393 1.4953
H 1.3964 -1.5794 -2.9924
C -0.4335 -1.1211 1.3003
O -1.1815 -0.3202 0.3906
H -0.1382 2.3233 -1.3256
H -0.2499 -2.1081 0.8745
H -1.3418 2.2401 -0.0176
H -1.6459 1.4235 -1.5696
C -0.8865 1.7001 -0.8431
C -0.2312 0.4600 -0.2961
H 1.7422 -0.9208 1.1651

Vibrational wavenumbers, cm⁻¹: 71, 120, 179, 215, 224, 324, 424, 528, 563, 656, 660, 668, 745, 796, 850, 894, 927, 968, 1076, 1083, 1144, 1178, 1205, 1241, 1257, 1282, 1375, 1383, 1418, 1490, 1491, 1523, 1538, 2164, 3051, 3061, 3066, 3121, 3139, 3158, 3162, 3460
Zero-point energy: 3.526 eV
Entropy at 298.15 K (vibrations below 60 cm^-1 counted as 60): 365.0 J/(mol K)
Rotational constants (GHz): 2.870, 2.122, 1.735

Cc1cccc(OCCN(/C=N/O)C[C@@]23CCCC[C@@H]2CCC3)c1, C20H30N2O2

54
Cc1cccc(OCCN(/C=N/O)C[C@@]23CCCC[C@@H]2CCC3)c1
C -0.3029 2.5560 -1.1169
C -0.2021 -1.7103 0.5741
C 0.7530 2.1173 -1.9185
H -1.9437 2.6893 4.9095
H -1.8157 -4.1282 0.6196
H 3.0719 -0.5168 0.6749
H 0.2287 5.8803 -1.3249
H -2.9655 0.0003 0.1192
C 0.9590 -0.7876 0.9476
H 3.6816 2.4537 -2.7261
C -0.6439 -1.6266 -0.8965
H 2.9966 3.2324 -4.1468
C -1.4866 0.4696 3.0092
H -0.8652 -0.1231 3.6733
H 2.2386 -1.0184 -0.7795
C -1.3910 -1.4347 1.5181
H 0.8729 1.0523 -2.0722
H -1.1636 -3.3350 -2.1554
H -0.6443 -4.8829 -0.4402
C -1.4009 -2.9422 -1.1681
H 0.6943 0.2409 0.6998
H -2.8912 2.4996 -0.1716
C 0.3793 4.8224 -1.4883
C -2.0923 1.9432 0.3281
C 2.2844 -1.1735 0.3021
C 0.1547 -3.2089 0.7049
H 0.2366 -1.5631 -1.5368
H 2.7384 -2.7708 1.6656
H 1.7400 -4.5856 0.2732
O -1.0932 1.5730 -0.6069
O -1.5531 1.8331 4.7295
H 2.5751 1.5607 -3.7641
C -0.9773 -3.9225 -0.0462
C 1.5097 -3.5364 0.0756
H -3.5385 0.9391 1.5128
C 2.7808 2.5396 -3.3352
H -2.4791 -2.7832 -1.1504
N -1.9710 1.5965 3.3888
H -2.2899 -1.9335 1.1453
H -1.2353 -0.7385 -1.1010
H -1.1615 -1.8871 2.4852
H 0.1892 -3.4994 1.7601
H 2.0937 5.1079 -2.7436
C -0.4972 3.9147 -0.8944
H -1.6686 2.5624 1.1183
C 1.6248 3.0229 -2.5051
C 1.4274 4.3898 -2.2848
H 1.0890 -0.8221 2.0362
C 2.6217 -2.6312 0.5861
C -2.6578 0.6691 0.9215
N -1.7106 -0.0360 1.7638
H 3.5727 -2.9035 0.1258
H 1.4384 -3.4369 -1.0122
H -1.3104 4.2717 -0.2823

Vibrational wavenumbers, cm⁻¹: 15, 18, 32, 33, 36, 56, 73, 98, 108, 138, 143, 163, 191, 196, 211, 215, 236, 242, 262, 270, 289, 309, 327, 347, 364, 382, 395, 432, 447, 453, 465, 476, 516, 522, 572, 574, 583, 627, 663, 702, 715, 728, 755, 773, 781, 812, 833, 856, 872, 875, 883, 884, 891, 910, 919, 925, 964, 965, 972, 978, 982, 998, 1013, 1013, 1022, 1036, 1037, 1058, 1063, 1071, 1095, 1105, 1110, 1118, 1122, 1142, 1168, 1176, 1185, 1198, 1221, 1229, 1233, 1240, 1252, 1272, 1280, 1288, 1290, 1294, 1302, 1316, 1318, 1325, 1336, 1347, 1349, 1351, 1369, 1374, 1384, 1388, 1394, 1399, 1403, 1414, 1416, 1423, 1465, 1471, 1481, 1485, 1490, 1493, 1496, 1496, 1502, 1504, 1508, 1517, 1520, 1529, 1531, 1634, 1662, 1692, 2996, 3012, 3014, 3014, 3020, 3022, 3025, 3026, 3038, 3048, 3058, 3062, 3065, 3072, 3072, 3077, 3084, 3088, 3096, 3105, 3105, 3114, 3127, 3140, 3146, 3177, 3178, 3195, 3222, 3860
Zero-point energy: 12.964 eV
Entropy at 298.15 K (vibrations below 60 cm^-1 counted as 60): 674.8 J/(mol K)
Rotational constants (GHz): 0.262, 0.182, 0.132